Electron affinities of radicals (calculated, isolated molecules, 298.15 K, machine-learned potential, ±1.8 kJ/mol)

radical	anion	electron affinity (kJ/mol)
CC[CH]S(C)=O	CC[CH-]S(C)=O	142.3
[CH2]S(=O)CCC	[CH2-]S(=O)CCC	168.8